# Conformers of CC[C@@H]1C[C@H](C(=O)OC)OC1=O (calculated, isolated molecules, atoms numbered as in the SMILES, hydrogens last, ±0.1 kcal/mol)

conformer: shape, relative energy (kcal/mol)
1: C1-C2-C3-C4 -67°; C4-C5-C6-O7 -87°; C5-C6-O8-C9 -176°, 0.00
2: C1-C2-C3-C4 -72°; C4-C5-C6-O7 65°; C5-C6-O8-C9 179°, 0.14
3: C1-C2-C3-C4 57°; C4-C5-C6-O7 97°; C5-C6-O8-C9 178°, 0.20
4: C1-C2-C3-C4 56°; C4-C5-C6-O7 51°; C5-C6-O8-C9 -180°, 0.45
5: C1-C2-C3-C4 -65°; C4-C5-C6-O7 31°; C5-C6-O8-C9 -179°, 0.50